# Bond lengths and angles, computed (gas phase, atoms numbered as in the SMILES, hydrogens last)

## CC/C=C/[C@@H](O)CO

| bond | length (Å) |
| --- | --- |
| C1-C2 | 1.527 |
| C2-C3 | 1.495 |
| C3=C4 | 1.334 |
| C4-C5 | 1.493 |
| C5-O6 | 1.432 |
| C5-C7 | 1.516 |
| C7-O8 | 1.411 |
| C1-H9 | 1.089 |
| C1-H10 | 1.089 |
| C1-H11 | 1.090 |
| C2-H12 | 1.093 |
| C2-H13 | 1.091 |
| C3-H14 | 1.087 |
| C4-H15 | 1.086 |
| C5-H16 | 1.094 |
| O6-H17 | 0.959 |
| C7-H18 | 1.095 |
| C7-H19 | 1.088 |
| O8-H20 | 0.961 |

| angle | value (degrees) |
| --- | --- |
| C1-C2-C3 | 111.9 |
| C2-C3-C4 | 125.0 |
| C3-C4-C5 | 123.7 |
| C4-C5-O6 | 111.2 |
| C4-C5-C7 | 112.3 |
| O6-C5-C7 | 104.6 |
| C5-C7-O8 | 111.4 |

## CC/C=C/[C@@H](O)OC(C)=O

| bond | length (Å) |
| --- | --- |
| C1-C2 | 1.527 |
| C2-C3 | 1.495 |
| C3=C4 | 1.330 |
| C4-C5 | 1.491 |
| C5-O6 | 1.381 |
| C5-O7 | 1.455 |
| O7-C8 | 1.341 |
| C8-C9 | 1.497 |
| C8=O10 | 1.210 |
| C1-H11 | 1.090 |
| C1-H12 | 1.089 |
| C1-H13 | 1.089 |
| C2-H14 | 1.093 |
| C2-H15 | 1.091 |
| C3-H16 | 1.084 |
| C4-H17 | 1.083 |
| C5-H18 | 1.093 |
| O6-H19 | 0.963 |
| C9-H20 | 1.087 |
| C9-H21 | 1.084 |
| C9-H22 | 1.088 |

| angle | value (degrees) |
| --- | --- |
| C1-C2-C3 | 111.6 |
| C2-C3-C4 | 124.3 |
| C3-C4-C5 | 123.7 |
| C4-C5-O6 | 111.3 |
| C4-C5-O7 | 105.9 |
| O6-C5-O7 | 111.1 |
| C5-O7-C8 | 114.2 |
| O7-C8-C9 | 111.7 |
| O7-C8-O10 | 123.3 |
| C9-C8-O10 | 125.0 |

## CC/C=C/[C@@H](O)Oc1ccccc1

| bond | length (Å) |
| --- | --- |
| C1-C2 | 1.527 |
| C2-C3 | 1.496 |
| C3=C4 | 1.332 |
| C4-C5 | 1.500 |
| C5-O6 | 1.396 |
| C5-O7 | 1.415 |
| O7-C8 | 1.371 |
| C8:C9 | 1.394 |
| C9:C10 | 1.386 |
| C10:C11 | 1.393 |
| C11:C12 | 1.387 |
| C12:C13 | 1.394 |
| C13:C8 | 1.392 |
| C1-H14 | 1.089 |
| C1-H15 | 1.089 |
| C1-H16 | 1.090 |
| C2-H17 | 1.093 |
| C2-H18 | 1.091 |
| C3-H19 | 1.086 |
| C4-H20 | 1.083 |
| C5-H21 | 1.093 |
| O6-H22 | 0.962 |
| C9-H23 | 1.080 |
| C10-H24 | 1.081 |
| C11-H25 | 1.080 |
| C12-H26 | 1.081 |
| C13-H27 | 1.078 |

| angle | value (degrees) |
| --- | --- |
| C1-C2-C3 | 111.8 |
| C2-C3-C4 | 124.5 |
| C3-C4-C5 | 123.9 |
| C4-C5-O6 | 113.6 |
| C4-C5-O7 | 105.6 |
| O6-C5-O7 | 112.1 |
| C5-O7-C8 | 117.9 |
| O7-C8-C9 | 115.2 |
| O7-C8-C13 | 124.5 |
| C9-C8-C13 | 120.3 |
| C8-C9-C10 | 119.9 |
| C9-C10-C11 | 120.4 |
| C10-C11-C12 | 119.2 |
| C11-C12-C13 | 121.1 |

## CC/C=C\[C@@H](O)[N+](=O)[O-]

| bond | length (Å) |
| --- | --- |
| C1-C2 | 1.529 |
| C2-C3 | 1.495 |
| C3=C4 | 1.334 |
| C4-C5 | 1.498 |
| C5-O6 | 1.378 |
| C5-N7 | 1.533 |
| N7=O8 | 1.221 |
| N7-O9 | 1.217 |
| C1-H10 | 1.090 |
| C1-H11 | 1.088 |
| C1-H12 | 1.088 |
| C2-H13 | 1.092 |
| C2-H14 | 1.089 |
| C3-H15 | 1.085 |
| C4-H16 | 1.083 |
| C5-H17 | 1.084 |
| O6-H18 | 0.965 |

| angle | value (degrees) |
| --- | --- |
| C1-C2-C3 | 110.9 |
| C2-C3-C4 | 127.6 |
| C3-C4-C5 | 125.2 |
| C4-C5-O6 | 114.2 |
| C4-C5-N7 | 106.8 |
| O6-C5-N7 | 108.8 |
| C5-N7-O8 | 116.6 |
| C5-N7-O9 | 117.2 |
| O8-N7-O9 | 126.2 |

## CN(C)[C@@H](O)/C=C\C(F)(F)F

| bond | length (Å) |
| --- | --- |
| C1-N2 | 1.453 |
| N2-C3 | 1.456 |
| N2-C4 | 1.453 |
| C4-O5 | 1.410 |
| C4-C6 | 1.505 |
| C6=C7 | 1.331 |
| C7-C8 | 1.498 |
| C8-F9 | 1.337 |
| C8-F10 | 1.342 |
| C8-F11 | 1.339 |
| C1-H12 | 1.098 |
| C1-H13 | 1.088 |
| C1-H14 | 1.089 |
| C3-H15 | 1.098 |
| C3-H16 | 1.087 |
| C3-H17 | 1.088 |
| C4-H18 | 1.092 |
| O5-H19 | 0.962 |
| C6-H20 | 1.083 |
| C7-H21 | 1.080 |

| angle | value (degrees) |
| --- | --- |
| C1-N2-C3 | 111.1 |
| C1-N2-C4 | 113.0 |
| C3-N2-C4 | 114.2 |
| N2-C4-O5 | 109.5 |
| N2-C4-C6 | 114.4 |
| O5-C4-C6 | 105.2 |
| C4-C6-C7 | 127.1 |
| C6-C7-C8 | 124.9 |
| C7-C8-F9 | 110.3 |
| C7-C8-F10 | 112.9 |
| C7-C8-F11 | 112.7 |
| F9-C8-F10 | 107.0 |
| F9-C8-F11 | 107.2 |
| F10-C8-F11 | 106.5 |

## CN(C)[C@@H](O)/C=C\C(F)F

| bond | length (Å) |
| --- | --- |
| C1-N2 | 1.452 |
| N2-C3 | 1.457 |
| N2-C4 | 1.441 |
| C4-O5 | 1.430 |
| C4-C6 | 1.506 |
| C6=C7 | 1.332 |
| C7-C8 | 1.489 |
| C8-F9 | 1.364 |
| C8-F10 | 1.364 |
| C1-H11 | 1.090 |
| C1-H12 | 1.099 |
| C1-H13 | 1.088 |
| C3-H14 | 1.095 |
| C3-H15 | 1.088 |
| C3-H16 | 1.087 |
| C4-H17 | 1.095 |
| O5-H18 | 0.959 |
| C6-H19 | 1.082 |
| C7-H20 | 1.082 |
| C8-H21 | 1.084 |

| angle | value (degrees) |
| --- | --- |
| C1-N2-C3 | 110.8 |
| C1-N2-C4 | 112.0 |
| C3-N2-C4 | 113.9 |
| N2-C4-O5 | 114.8 |
| N2-C4-C6 | 112.6 |
| O5-C4-C6 | 104.9 |
| C4-C6-C7 | 126.4 |
| C6-C7-C8 | 125.2 |
| C7-C8-F9 | 109.0 |
| C7-C8-F10 | 109.9 |
| F9-C8-F10 | 106.3 |